**Computed tautomeric equilibria (isolated molecules, 298.15 K, ±0.6 kcal/mol)**

tautomer A: tautomer B, ΔH (A to B) (kcal/mol), ΔG (A to B) (kcal/mol), B at equilibrium (%)
CC(=O)Nc1ncc(C(C)(C)C)cn1: C=C(O)Nc1ncc(C(C)(C)C)cn1, 17.5, 18.0, <1
CC(=O)Nc1ncc(C(C)(C)C)cn1: CC(=O)N=c1ncc(C(C)(C)C)c[nH]1, 10.7, 10.7, <1
CC(=O)Nc1ncc(C(C)(C)C)cn1: CC(O)=Nc1ncc(C(C)(C)C)cn1, 8.0, 8.3, <1
CC(=O)Nc1ncc(C(C)(C)C)cn1: C=C(O)N=c1ncc(C(C)(C)C)c[nH]1, 33.6, 34.1, <1